## Bond strengths (calculated, isolated molecules, 298.15 K, machine-learned potential, ±0.03 eV)

### CS(=O)(=O)CC(=O)C(=O)CC1CCC1

| bond | radicals formed | bond dissociation enthalpy (eV) |
| --- | --- | --- |
| C-H | [CH2]S(=O)(=O)CC(=O)C(=O)CC1CCC1 + [H] | 4.544 |
| C-H | CS(=O)(=O)CC(=O)C(=O)CC1[CH]CC1 + [H] | 4.356 |
| C-H | CS(=O)(=O)CC(=O)C(=O)CC1C[CH]C1 + [H] | 4.347 |
| C-H | CS(=O)(=O)[CH]C(=O)C(=O)CC1CCC1 + [H] | 4.286 |
| C-H | CS(=O)(=O)CC(=O)C(=O)C[C]1CCC1 + [H] | 4.168 |
| C-H | CS(=O)(=O)CC(=O)C(=O)[CH]C1CCC1 + [H] | 3.891 |
| C-C | [CH2]S(C)(=O)=O + O=[C]C(=O)CC1CCC1 | 3.688 |
| C-C | [CH2]C(=O)C(=O)CS(C)(=O)=O + [CH]1CCC1 | 3.681 |
| C-C | CS(=O)(=O)CC(=O)[C]=O + [CH2]C1CCC1 | 3.658 |
| C-C | CS(=O)(=O)C[C]=O + O=[C]CC1CCC1 | 3.311 |
| C-S | [CH3] + O=C(CC1CCC1)C(=O)C[S](=O)=O | 3.206 |
| C-S | C[S](=O)=O + [CH2]C(=O)C(=O)CC1CCC1 | 2.741 |

### CS(=O)(=O)CC(=O)C(=O)CS(C)(=O)=O

| bond | radicals formed | bond dissociation enthalpy (eV) |
| --- | --- | --- |
| C-H | [CH2]S(=O)(=O)CC(=O)C(=O)CS(C)(=O)=O + [H] | 4.552 |
| C-H | CS(=O)(=O)[CH]C(=O)C(=O)CS(C)(=O)=O + [H] | 4.351 |
| C-C | [CH2]S(C)(=O)=O + CS(=O)(=O)CC(=O)[C]=O | 3.774 |
| C-C | CS(=O)(=O)C[C]=O + CS(=O)(=O)C[C]=O | 3.470 |
| C-S | [CH3] + CS(=O)(=O)CC(=O)C(=O)C[S](=O)=O | 3.296 |
| C-S | C[S](=O)=O + [CH2]C(=O)C(=O)CS(C)(=O)=O | 2.828 |

### CSCC(=O)C(C)=O

| bond | radicals formed | bond dissociation enthalpy (eV) |
| --- | --- | --- |
| C-H | [CH2]C(=O)C(=O)CSC + [H] | 4.136 |
| C-H | [CH2]SCC(=O)C(C)=O + [H] | 4.110 |
| C-C | CSCC(=O)[C]=O + [CH3] | 3.670 |
| C-H | CS[CH]C(=O)C(C)=O + [H] | 3.548 |
| C-C | [CH2]SC + CC(=O)[C]=O | 3.330 |
| C-S | [CH3] + CC(=O)C(=O)C[S] | 3.271 |
| C-C | CSC[C]=O + C[C]=O | 3.227 |
| C-S | C[S] + [CH2]C(=O)C(C)=O | 2.877 |

### C[Si](C)(C)CC(=O)C(=O)C[N+](=O)[O-]

| bond | radicals formed | bond dissociation enthalpy (eV) |
| --- | --- | --- |
| C-H | [CH2][Si](C)(C)CC(=O)C(=O)C[N+](=O)[O-] + [H] | 4.401 |
| C-H | C[Si](C)(C)CC(=O)C(=O)[CH][N+](=O)[O-] + [H] | 4.241 |
| C-H | C[Si](C)(C)[CH]C(=O)C(=O)C[N+](=O)[O-] + [H] | 4.137 |
| C-Si | [CH3] + C[Si](C)CC(=O)C(=O)C[N+](=O)[O-] | 4.012 |
| C-Si | C[Si](C)C + [CH2]C(=O)C(=O)C[N+](=O)[O-] | 3.884 |
| C-C | [CH2][Si](C)(C)C + O=[C]C(=O)C[N+](=O)[O-] | 3.785 |
| C-C | C[Si](C)(C)CC(=O)[C]=O + [CH2][N+](=O)[O-] | 3.509 |
| C-C | C[Si](C)(C)C[C]=O + O=[C]C[N+](=O)[O-] | 3.327 |
| C-N | [CH2]C(=O)C(=O)C[Si](C)(C)C + O=[N+][O-] | 2.196 |

### Cc1ccc(CC(=O)C(=O)CC(C)C)cc1

| bond | radicals formed | bond dissociation enthalpy (eV) |
| --- | --- | --- |
| C-H | Cc1c[c]c(CC(=O)C(=O)CC(C)C)cc1 + [H] | 4.895 |
| C-H | Cc1[c]cc(CC(=O)C(=O)CC(C)C)cc1 + [H] | 4.884 |
| C-C | [CH3] + CC(C)CC(=O)C(=O)Cc1cc[c]cc1 | 4.496 |
| C-H | [CH2]C(C)CC(=O)C(=O)Cc1ccc(C)cc1 + [H] | 4.436 |
| C-H | C[C](C)CC(=O)C(=O)Cc1ccc(C)cc1 + [H] | 4.232 |
| C-C | Cc1cc[c]cc1 + [CH2]C(=O)C(=O)CC(C)C | 4.227 |
| C-H | Cc1ccc(CC(=O)C(=O)[CH]C(C)C)cc1 + [H] | 3.960 |
| C-H | [CH2]c1ccc(CC(=O)C(=O)CC(C)C)cc1 + [H] | 3.922 |
| C-C | C[CH]CC(=O)C(=O)Cc1ccc(C)cc1 + [CH3] | 3.816 |
| C-C | Cc1ccc(CC(=O)[C]=O)cc1 + [CH2]C(C)C | 3.699 |
| C-H | Cc1ccc([CH]C(=O)C(=O)CC(C)C)cc1 + [H] | 3.593 |
| C-C | [CH2]C(=O)C(=O)Cc1ccc(C)cc1 + C[CH]C | 3.581 |
| C-C | Cc1ccc(C[C]=O)cc1 + CC(C)C[C]=O | 3.275 |
| C-C | [CH2]c1ccc(C)cc1 + CC(C)CC(=O)[C]=O | 3.157 |

### Cc1ccc(CC(=O)C(=O)CCl)cc1

| bond | radicals formed | bond dissociation enthalpy (eV) |
| --- | --- | --- |
| C-H | Cc1c[c]c(CC(=O)C(=O)CCl)cc1 + [H] | 4.901 |
| C-H | Cc1[c]cc(CC(=O)C(=O)CCl)cc1 + [H] | 4.887 |
| C-C | [CH3] + O=C(CCl)C(=O)Cc1cc[c]cc1 | 4.494 |
| C-C | Cc1cc[c]cc1 + [CH2]C(=O)C(=O)CCl | 4.176 |
| C-H | [CH2]c1ccc(CC(=O)C(=O)CCl)cc1 + [H] | 3.882 |
| C-H | Cc1ccc(CC(=O)C(=O)[CH]Cl)cc1 + [H] | 3.820 |
| C-H | Cc1ccc([CH]C(=O)C(=O)CCl)cc1 + [H] | 3.545 |
| C-C | Cc1ccc(CC(=O)[C]=O)cc1 + [CH2]Cl | 3.404 |
| C-Cl | [CH2]C(=O)C(=O)Cc1ccc(C)cc1 + [Cl] | 3.198 |
| C-C | Cc1ccc(C[C]=O)cc1 + O=[C]CCl | 3.188 |
| C-C | [CH2]c1ccc(C)cc1 + O=[C]C(=O)CCl | 3.062 |

### N#CCC(=O)C(=O)CC(F)(F)F

| bond | radicals formed | bond dissociation enthalpy (eV) |
| --- | --- | --- |
| C-F | N#CCC(=O)C(=O)C[C](F)F + [F] | 5.472 |
| C-C | [C]#N + [CH2]C(=O)C(=O)CC(F)(F)F | 4.717 |
| C-H | N#CCC(=O)C(=O)[CH]C(F)(F)F + [H] | 4.224 |
| C-H | N#C[CH]C(=O)C(=O)CC(F)(F)F + [H] | 3.863 |
| C-C | [CH2]C(=O)C(=O)CC#N + F[C](F)F | 3.854 |
| C-C | N#CCC(=O)[C]=O + [CH2]C(F)(F)F | 3.589 |
| C-C | [CH2]C#N + O=[C]C(=O)CC(F)(F)F | 3.221 |
| C-C | N#CC[C]=O + O=[C]CC(F)(F)F | 3.210 |

### N#CCC(=O)C(=O)CCc1ccccc1

| bond | radicals formed | bond dissociation enthalpy (eV) |
| --- | --- | --- |
| C-H | N#CCC(=O)C(=O)CCc1cc[c]cc1 + [H] | 4.913 |
| C-H | N#CCC(=O)C(=O)CCc1c[c]ccc1 + [H] | 4.894 |
| C-H | N#CCC(=O)C(=O)CCc1[c]cccc1 + [H] | 4.880 |
| C-C | [C]#N + [CH2]C(=O)C(=O)CCc1ccccc1 | 4.812 |
| C-C | [CH2]CC(=O)C(=O)CC#N + [c]1ccccc1 | 4.494 |
| C-H | N#CCC(=O)C(=O)[CH]Cc1ccccc1 + [H] | 3.951 |
| C-H | N#C[CH]C(=O)C(=O)CCc1ccccc1 + [H] | 3.885 |
| C-H | N#CCC(=O)C(=O)C[CH]c1ccccc1 + [H] | 3.836 |
| C-C | N#CCC(=O)[C]=O + [CH2]Cc1ccccc1 | 3.755 |
| C-C | N#CC[C]=O + O=[C]CCc1ccccc1 | 3.287 |
| C-C | [CH2]C#N + O=[C]C(=O)CCc1ccccc1 | 3.234 |
| C-C | [CH2]C(=O)C(=O)CC#N + [CH2]c1ccccc1 | 3.108 |